## Vibrations, computed (gas phase, harmonic)

### CN(C)C=C=CC(=O)O, C6H9NO2

Harmonic vibrations (cm^-1): 53, 60, 63, 158, 183, 238, 253, 335, 363, 392, 415, 492, 591, 617, 672, 714, 842, 867, 887, 911, 1052, 1082, 1126, 1147, 1179, 1202, 1245, 1318, 1360, 1390, 1447, 1451, 1483, 1490, 1501, 1511, 1531, 1791, 2002, 2978, 2983, 3088, 3092, 3133, 3140, 3165, 3178, 3782
Zero-point energy: 91.4 kcal/mol
Entropy at 298.15 K (vibrations below 60 cm^-1 counted as 60): 414.7 J/(mol K)
Rotational constants (GHz): 4.535, 0.701, 0.687

### Cc1ccc2nc(S(C)(=O)=O)[nH]c2c1, C9H10N2O2S

Harmonic vibrations (cm^-1): 33, 61, 72, 114, 150, 204, 222, 249, 281, 300, 325, 350, 393, 438, 484, 488, 522, 543, 571, 608, 635, 697, 769, 772, 789, 826, 840, 864, 954, 970, 974, 981, 1001, 1025, 1064, 1143, 1147, 1182, 1206, 1249, 1304, 1329, 1353, 1368, 1384, 1419, 1433, 1455, 1462, 1467, 1493, 1502, 1524, 1551, 1623, 1676, 3041, 3062, 3107, 3130, 3170, 3179, 3182, 3190, 3213, 3649
Zero-point energy: 115.5 kcal/mol
Entropy at 298.15 K (vibrations below 60 cm^-1 counted as 60): 469.5 J/(mol K)
Rotational constants (GHz): 1.959, 0.315, 0.289